## Ring cut from gold, Au48, computed

Root-mean-square spreads of the atoms along three axes (Å): as cut 7.0 × 6.2 × 1.0, relaxed 3.6 × 2.8 × 1.7

Energy released: 39.8 eV, error not measured

As cut (Å):
Au (-10.13, -6.07, -0.01); Au (-10.07, -4.05, 2.02); Au (-10.12, -2.03, -0.00); Au (-10.05, 2.02, -0.01); Au (-10.10, 4.07, 2.06); Au (-10.11, 6.08, -0.01); Au (-8.10, -8.10, 0.02); Au (-8.09, -6.06, 2.05); Au (-8.07, -4.05, 0.03); Au (-8.10, 4.04, -0.00); Au (-8.09, 6.04, 2.01); Au (-8.10, 8.10, 0.00); Au (-6.07, -8.11, 2.00); Au (-6.09, -6.06, -0.01); Au (-6.08, 6.01, -0.02); Au (-6.07, 8.06, 2.02); Au (-4.03, -10.10, 2.01); Au (-4.03, -8.07, 0.01); Au (-4.08, 8.14, 0.01); Au (-4.02, 10.10, 2.03); Au (-2.05, -10.14, -0.03); Au (-2.05, -8.12, 2.02); Au (-2.00, 8.08, 2.00); Au (-2.03, 10.11, 0.04); Au (0.01, -10.10, 2.03); Au (-0.00, -8.09, -0.01); Au (-0.02, 8.04, 0.02); Au (-0.03, 10.11, 2.06); Au (2.02, -10.11, -0.01); Au (2.00, -8.09, 2.06); Au (2.03, 8.09, 1.99); Au (2.03, 10.13, -0.01); Au (4.00, -8.08, 0.03); Au (4.03, -6.08, 1.99); Au (4.03, 6.06, 2.02); Au (4.03, 8.10, 0.01); Au (6.06, -8.10, 2.05); Au (6.09, -6.07, -0.00); Au (6.05, -4.06, 2.02); Au (6.08, 2.05, 0.02); Au (6.09, 4.03, 2.01); Au (6.03, 6.09, 0.02); Au (6.08, 8.08, 2.04); Au (8.09, -4.00, 0.01); Au (8.09, -2.03, 2.03); Au (8.07, 0.04, 0.00); Au (8.09, 2.01, 2.05); Au (8.12, 4.04, 0.01)

Relaxed (Å):
Au -5.94 -2.27 0.56
Au -7.82 -2.21 2.50
Au -6.82 0.18 1.46
Au -5.22 -0.10 -0.77
Au -4.79 0.38 -3.35
Au -5.56 2.38 0.46
Au -5.71 -4.09 2.58
Au -5.42 -1.40 3.30
Au -4.12 0.63 1.97
Au -2.77 -0.71 -1.99
Au -3.58 1.94 -1.54
Au -4.15 4.50 -0.54
Au -3.99 -3.34 4.60
Au -2.77 -1.26 3.37
Au -1.13 1.08 -0.45
Au -2.85 2.86 1.14
Au -3.12 -4.95 2.59
Au -4.31 -4.31 0.21
Au -1.65 3.74 -1.42
Au -1.89 5.45 0.73
Au -1.99 -5.62 0.17
Au -1.34 -3.49 4.14
Au -0.60 3.62 2.43
Au 0.23 5.64 -1.08
Au -0.46 -5.39 2.42
Au -3.19 -1.64 0.62
Au 0.87 3.00 -1.15
Au 0.61 5.89 1.65
Au -0.05 -3.75 0.26
Au 0.97 -3.10 2.72
Au 2.12 3.82 2.54
Au 2.58 4.84 0.01
Au -2.30 -3.35 -1.34
Au -0.27 -0.98 4.25
Au 0.92 1.51 1.45
Au 3.35 2.24 -0.45
Au -0.57 -1.08 1.41
Au -0.31 -1.53 -1.31
Au -1.51 1.11 2.73
Au 1.49 0.38 -1.10
Au 3.49 1.50 2.50
Au 5.63 1.29 0.79
Au 4.67 3.72 1.39
Au 1.99 -1.93 0.34
Au 1.98 -0.63 2.90
Au 3.99 -0.43 -0.89
Au 4.30 -1.05 1.77
Au 6.38 -1.16 0.08